# Calculated reaction enthalpies from bond strengths (gas phase, 298.15 K, bond dissociation enthalpies in kcal/mol, ±0.6 kcal/mol)

O=C(O)N1CCN(C2CC2)CC1 + OO (hydrogen peroxide) -> O=C(O)N1CCN(O)CC1 + OC1CC1 (hydroxycyclopropane): ΔH -30.0 kcal/mol
  broken: N-C in O=C(O)N1CCN(C2CC2)CC1 86.0, O-O in OO (hydrogen peroxide) 50.1
  formed: N-O in O=C(O)N1CCN(O)CC1 63.4, C-O in OC1CC1 (hydroxycyclopropane) 102.7